Conformers, computed (isolated molecules, atoms numbered as in the SMILES, hydrogens last, ±0.1 kcal/mol)

**COC(=O)c1ccncc1C(N)=O**

conformer,shape,ΔE (kcal/mol)
1,C1-O2-C3-O4 0°; O2-C3-C5-C6 -43°; C9-C10-C11-N12 -146°; C10-C11-N12-H20 -11°; hydrogen bond N12-H···O4 1.88 Å,0.00
2,C1-O2-C3-O4 -4°; O2-C3-C5-C6 117°; C9-C10-C11-N12 139°; C10-C11-N12-H20 -19°,1.44
3,C1-O2-C3-O4 -176°; O2-C3-C5-C6 94°; C9-C10-C11-N12 149°; C10-C11-N12-H20 -14°; hydrogen bond N12-H···O4 2.29 Å,6.31

**COC(=O)c1ccncc1C1CC1**

conformer,shape,ΔE (kcal/mol)
1,C1-O2-C3-O4 1°; O2-C3-C5-C6 24°; C9-C10-C11-C12 -34°,0.00
2,C1-O2-C3-O4 2°; O2-C3-C5-C6 -147°; C9-C10-C11-C12 -40°,0.53

**COC(=O)c1ccncc1CO**

conformer,shape,ΔE (kcal/mol)
1,C1-O2-C3-O4 -1°; O2-C3-C5-C6 -20°; C9-C10-C11-O12 -106°; C10-C11-O12-H21 -73°; hydrogen bond O12-H···O4 1.99 Å,0.00
2,C1-O2-C3-O4 1°; O2-C3-C5-C6 -155°; C9-C10-C11-O12 100°; C10-C11-O12-H21 67°,2.29
3,C1-O2-C3-O4 0°; O2-C3-C5-C6 0°; C9-C10-C11-O12 0°; C10-C11-O12-H21 180°,2.59
4,C1-O2-C3-O4 1°; O2-C3-C5-C6 -39°; C9-C10-C11-O12 116°; C10-C11-O12-H21 -61°,3.62

**COC(=O)c1ccncc1Cl**

conformer,shape,ΔE (kcal/mol)
1,C1-O2-C3-O4 -1°; O2-C3-C5-C6 146°,0.00
2,C1-O2-C3-O4 0°; O2-C3-C5-C6 -30°,0.06
3,C1-O2-C3-O4 -178°; O2-C3-C5-C6 -103°,6.66

**COC(=O)c1ccncc1N(C)C**

conformer,shape,ΔE (kcal/mol)
1,C1-O2-C3-O4 1°; O2-C3-C5-C6 -138°; C9-C10-N11-C12 -126°,0.00
2,C1-O2-C3-O4 -1°; O2-C3-C5-C6 -30°; C9-C10-N11-C12 -104°,0.49
3,C1-O2-C3-O4 -2°; O2-C3-C5-C6 127°; C9-C10-N11-C12 146°,1.61

**COC(=O)c1ccncc1NC(C)=O**

conformer,shape,ΔE (kcal/mol)
1,C1-O2-C3-O4 0°; O2-C3-C5-C6 1°; C9-C10-N11-C12 -1°; C10-N11-C12-C13 -178°; hydrogen bond N11-H···O4 1.84 Å,0.00
2,C1-O2-C3-O4 0°; O2-C3-C5-C6 -1°; C9-C10-N11-C12 4°; C10-N11-C12-C13 -179°; hydrogen bond N11-H···O4 1.85 Å,0.01
3,C1-O2-C3-O4 0°; O2-C3-C5-C6 -179°; C9-C10-N11-C12 0°; C10-N11-C12-C13 -179°,3.56
4,C1-O2-C3-O4 1°; O2-C3-C5-C6 15°; C9-C10-N11-C12 -39°; C10-N11-C12-C13 0°; hydrogen bond N11-H···O4 1.96 Å,4.99